Conformers (computed, isolated molecules, atoms numbered as in the SMILES, hydrogens last, from a machine-learned potential, ±0.4 kJ/mol)

C1C[C@H]2[C@H]3NNC[C@H]3CC[C@H]2N1

| conformer | shape | energy above the lowest (kJ/mol) |
| --- | --- | --- |
| 1 | differs in other angles | 0.0 |
| 2 | differs in other angles | 9.8 |
| 3 | differs in other angles | 26.9 |
| 4 | differs in other angles | 31.3 |
| 5 | differs in other angles | 38.5 |

C1C[C@H]2[C@@H]3NNC[C@H]3CC[C@H]2N1

| conformer | shape | energy above the lowest (kJ/mol) |
| --- | --- | --- |
| 1 | differs in other angles | 0.0 |
| 2 | C2 on C3 equatorial; N5 on C4 equatorial; C7 on C8 equatorial; N12 on C11 axial | 5.8 |
| 3 | C2 on C3 equatorial; N5 on C4 equatorial; C7 on C8 equatorial; N12 on C11 axial | 7.5 |
| 4 | differs in other angles | 15.6 |
| 5 | differs in other angles | 18.7 |

C1C[C@H]2[C@H]3CCOC[C@@H]3CC[C@@H]2N1

| conformer | shape | energy above the lowest (kJ/mol) |
| --- | --- | --- |
| 1 | differs in other angles | 0.0 |
| 2 | differs in other angles | 17.3 |

C1C[C@H]2[C@H](CC[C@@H]3SCC[C@H]23)CN1

| conformer | shape | energy above the lowest (kJ/mol) |
| --- | --- | --- |
| 1 | differs in other angles | 0.0 |
| 2 | differs in other angles | 10.3 |
| 3 | differs in other angles | 16.6 |
| 4 | differs in other angles | 19.3 |
| 5 | differs in other angles | 20.4 |

C1C[C@H]2[C@H](CC[C@@H]3SCC[C@@H]23)CN1

| conformer | shape | energy above the lowest (kJ/mol) |
| --- | --- | --- |
| 1 | differs in other angles | 0.0 |
| 2 | differs in other angles | 0.0 |
| 3 | differs in other angles | 1.8 |
| 4 | differs in other angles | 15.1 |
| 5 | differs in other angles | 18.7 |

C1C[C@H]2[C@@H](CCc3nnno3)C[C@H]2N1

| conformer | shape | energy above the lowest (kJ/mol) |
| --- | --- | --- |
| 1 | C3-C4-C5-C6 -178°; C4-C5-C6-C7 -64°; C5-C6-C7-N8 115° | 0.0 |
| 2 | C3-C4-C5-C6 -70°; C4-C5-C6-C7 174°; C5-C6-C7-N8 -102° | 0.7 |
| 3 | C3-C4-C5-C6 175°; C4-C5-C6-C7 63°; C5-C6-C7-N8 71° | 1.6 |
| 4 | C3-C4-C5-C6 -70°; C4-C5-C6-C7 -63°; C5-C6-C7-N8 -77° | 1.9 |
| 5 | C3-C4-C5-C6 -72°; C4-C5-C6-C7 175°; C5-C6-C7-N8 -9° | 3.2 |